**Calculated reaction thermochemistry (gas phase, 298.15 K, ±3 kJ/mol)**

| reaction | ΔH (kJ/mol) |
| --- | --- |
| CNC1CC1OC + ClCl -> CNC1C(Cl)C1OC + Cl | -111.2 |
| CNC1CC1OC + ClCl -> CNC1CC1(Cl)OC + Cl | -128.1 |
| O=C(O)CC=CC=Nc1ccc(Cl)cc1 + O[N+](=O)[O-] -> O=C(O)CC=CC=Nc1ccc(Cl)c([N+](=O)[O-])c1 + O | -97.6 |
| O=C(O)CC=CC=Nc1ccc(Cl)cc1 + [H][H] -> O=C(O)CCCC=Nc1ccc(Cl)cc1 | -107.6 |
| CS(=O)(=O)C1CCN(O)C1 + ClCl -> CS(=O)(=O)C1CN(O)CC1Cl + Cl | -112.4 |
| CS(=O)(=O)C1CCN(O)C1 + ClCl -> CS(=O)(=O)C1CCN(O)C1Cl + Cl | -124.7 |
| COC(=O)c1ccnc(F)c1 + C -> COC=O + Cc1ccnc(F)c1 | 29.2 |
| COC(=O)c1ccnc(F)c1 + O -> CO + O=C(O)c1ccnc(F)c1 | 22.7 |
| C#CCSCC=C + ClCl -> C#CCSC(Cl)C=C + Cl | -114.0 |
| C#CCSCC=C + C=CC=C -> C#CCSCC1CC=CCC1 | -162.1 |
| C#Cc1nc(S)cc(C(F)(F)F)n1 + C -> C#C + Cc1nc(S)cc(C(F)(F)F)n1 | 3.4 |
| C#Cc1nc(S)cc(C(F)(F)F)n1 + ClCl -> C#Cc1nc(S)c(Cl)c(C(F)(F)F)n1 + Cl | -100.5 |
| CSC1CCCC1Br + Cl -> CSC1CCCC1Cl + Br | 8.6 |
| CSC1CCCC1Br + OO -> CS(=O)C1CCCC1Br + O | -219.2 |
| CC(C)(C)c1ccc2c(CN)c[nH]c2c1 + C -> CC(C)C + Cc1ccc2c(CN)c[nH]c2c1 | 13.1 |
| CC(C)(C)c1ccc2c(CN)c[nH]c2c1 + ClCl -> CC(C)(CCl)c1ccc2c(CN)c[nH]c2c1 + Cl | -120.0 |